Computed reaction enthalpies from bond strengths (gas phase, 298.15 K, bond dissociation enthalpies in kJ/mol, ±2 kJ/mol):

COC(=S)CCCO + hydrogen peroxide, OO -> COC(=S)CO + ethylene glycol, OCCO; broken C-C in COC(=S)CCCO 335, O-O in hydrogen peroxide, OO 210; formed C-O in COC(=S)CO 355, C-O in ethylene glycol, OCCO 400; ΔH 545 - 755 = -210 kJ/mol

COC(=S)CCN + hydrogen, [H][H] -> NCCC=S + methanol, CO; broken C-O in COC(=S)CCN 402, H-H in hydrogen, [H][H] 435; formed C-H in NCCC=S 382, O-H in methanol, CO 438; ΔH 837 - 820 = 17 kJ/mol